# Calculated reaction enthalpies from bond strengths (isolated molecules, 298.15 K, bond dissociation enthalpies in kJ/mol, ±2 kJ/mol)

C=CC=C(C(=O)C1CCC1)C1CO1 + Cl (hydrogen chloride) -> ClC1CCC1 (chlorocyclobutane) + C=CC=C(C=O)C1CO1; broken C-C in C=CC=C(C(=O)C1CCC1)C1CO1 350.8, Cl-H in Cl (hydrogen chloride) 431.1; formed C-Cl in ClC1CCC1 (chlorocyclobutane) 365.0, C-H in C=CC=C(C=O)C1CO1 377.0; ΔH 781.9 - 742.0 = 39.9 kJ/mol